# Bond strengths (calculated, gas phase, 298.15 K, ±0.4 kcal/mol)

## CC(=O)C(O)C(=O)CO

| bond | radicals formed | bond dissociation enthalpy (kcal/mol) |
| --- | --- | --- |
| O-H | CC(=O)C(O)C(=O)C[O] + hydrogen atom ([H]) | 109.6 |
| O-H | CC(=O)C([O])C(=O)CO + hydrogen atom ([H]) | 109.5 |
| C-H | [CH2]C(=O)C(O)C(=O)CO + hydrogen atom ([H]) | 95.8 |
| C-O | [CH2]C(=O)C(O)C(C)=O + hydroxyl radical ([OH]) | 88.8 |
| C-O | CC(=O)[CH]C(=O)CO + hydroxyl radical ([OH]) | 88.7 |
| C-C | methyl radical ([CH3]) + O=[C]C(O)C(=O)CO | 88.6 |
| C-C | CC(=O)C(O)[C]=O + [CH2]O | 84.1 |
| C-H | CC(=O)C(O)C(=O)[CH]O + hydrogen atom ([H]) | 79.4 |
| C-H | CC(=O)[C](O)C(=O)CO + hydrogen atom ([H]) | 76.3 |
| C-C | CC(=O)[CH]O + O=[C]CO | 67.3 |
| C-C | acetyl radical (C[C]=O) + O=C([CH]O)CO | 65.8 |

## [N-]=[N+]=CN

| bond | radicals formed | bond dissociation enthalpy (kcal/mol) |
| --- | --- | --- |
| C-H | [N-]=[N+]=[C]N + hydrogen atom ([H]) | 81.8 |
| C-N | [CH]=[N+]=[N-] + amino radical ([NH2]) | 80.7 |
| N-H | [N-]=[N+]=C[NH] + hydrogen atom ([H]) | 66.1 |